# Conformers, calculated (gas phase, atoms numbered as in the SMILES, hydrogens last, ±0.004 eV)

## CBBr

conformer: shape; energy above the lowest (eV)
- 1: differs in other angles; 0.000
- 2: differs in other angles; 0.017

## CBC

- 1: differs in other angles; 0.000
- 2: differs in other angles; 0.006

## CBC1CCC1

- 1: C1-B2-C3-C4 175°; 0.000
- 2: C1-B2-C3-C4 7°; 0.002
- 3: C1-B2-C3-C4 -2°; 0.011
- 4: C1-B2-C3-C4 128°; 0.012
- 5: C1-B2-C3-C4 131°; 0.018

## CBCC(C)=O

conformer: shape | energy above the lowest (eV)
- 1: C1-B2-C3-C4 143°; B2-C3-C4-C5 79° | 0.000
- 2: C1-B2-C3-C4 -13°; B2-C3-C4-C5 -97° | 0.003
- 3: C1-B2-C3-C4 9°; B2-C3-C4-C5 91° | 0.005
- 4: C1-B2-C3-C4 7°; B2-C3-C4-C5 93° | 0.010

## CBCC(N)=O

- 1: C1-B2-C3-C4 7°; B2-C3-C4-N5 100°; C3-C4-N5-H13 175° | 0.000
- 2: C1-B2-C3-C4 8°; B2-C3-C4-N5 100°; C3-C4-N5-H13 16° | 0.001
- 3: C1-B2-C3-C4 150°; B2-C3-C4-N5 74°; C3-C4-N5-H13 -18° | 0.026
- 4: C1-B2-C3-C4 148°; B2-C3-C4-N5 82°; C3-C4-N5-H13 -167° | 0.026
- 5: C1-B2-C3-C4 -176°; B2-C3-C4-N5 -96°; C3-C4-N5-H13 176° | 0.040

## CBCCCl

- 1: C1-B2-C3-C4 -156°; B2-C3-C4-Cl5 65° | 0.000
- 2: C1-B2-C3-C4 180°; B2-C3-C4-Cl5 -180° | 0.003
- 3: C1-B2-C3-C4 13°; B2-C3-C4-Cl5 65° | 0.003
- 4: C1-B2-C3-C4 0°; B2-C3-C4-Cl5 -180° | 0.012
- 5: C1-B2-C3-C4 0°; B2-C3-C4-Cl5 -179° | 0.022